Calculated geometry of CO[C@@H](C=O)CCc1ccccc1, C11H14O2 (isolated molecules, Å, at the energy minimum)

27
C11H14O2
H -1.45 -0.45 1.67
C -0.55 0.17 1.71
H -2.25 0.59 -2.77
H -2.38 2.76 -1.36
H -1.68 1.97 1.35
C 0.62 -0.60 1.17
C 0.43 -1.74 0.39
C 3.01 -0.86 0.87
H 2.10 0.71 2.02
H 3.65 -2.52 -0.33
O -0.45 3.34 -1.54
H -0.10 0.80 -0.99
H -0.38 0.42 2.76
O -2.10 0.34 -0.71
C -1.30 2.55 -1.22
C -0.80 1.47 0.94
C -1.01 1.22 -0.55
H -1.25 -0.78 -2.23
H -3.02 -0.84 -2.07
H 0.05 2.14 1.05
H 1.34 -3.31 -0.76
H 4.02 -0.51 1.07
C 1.51 -2.43 -0.15
C -2.15 -0.20 -2.02
C 2.81 -1.99 0.09
C 1.93 -0.17 1.41
H -0.58 -2.08 0.20

Rotational constants (GHz): 1.248, 0.491, 0.449